Conformers of C#C[C@H](C=C)N/C=C/[S@@](C)=O, computed (isolated molecules, atoms numbered as in the SMILES, hydrogens last, machine-learned potential, ±0.1 kcal/mol)

conformer: shape, ΔE (kcal/mol)
1: C2-C3-C4-C5 -121°; C2-C3-N6-C7 -152°; C3-N6-C7-C8 -16°; C7-C8-S9-C10 -116°, 0.00
2: C2-C3-C4-C5 111°; C2-C3-N6-C7 -158°; C3-N6-C7-C8 -13°; C7-C8-S9-C10 -118°, 0.35
3: C2-C3-C4-C5 122°; C2-C3-N6-C7 -73°; C3-N6-C7-C8 13°; C7-C8-S9-C10 -114°, 0.57
4: C2-C3-C4-C5 6°; C2-C3-N6-C7 -161°; C3-N6-C7-C8 11°; C7-C8-S9-C10 -113°, 0.59
5: C2-C3-C4-C5 0°; C2-C3-N6-C7 -157°; C3-N6-C7-C8 -154°; C7-C8-S9-C10 129°, 1.88